Computed tautomers (isolated molecules, 298.15 K, ±2 kJ/mol):

tautomer A: tautomer B, ΔH (A to B) (kJ/mol), ΔG (A to B) (kJ/mol)
NC(=O)CNC(=O)OCC(N)=O: NC(=O)COC(=O)NC=C(N)O, 100.9, 99.1
NC(=O)CNC(=O)OCC(N)=O: N=C(O)COC(O)=NCC(N)=O, 124.1, 125.5
NC(=O)CNC(=O)OCC(N)=O: N=C(O)CN=C(O)OCC(=N)O, 181.2, 183.7
NC(=O)CNC(=O)OCC(N)=O: N=C(O)CNC(=O)OC=C(N)O, 160.9, 160.7
NC(=O)CNC(=O)OCC1CC1: N=C(O)CN=C(O)OCC1CC1, 131.1, 130.4
NC(=O)CNC(=O)OCC1CC1: N=C(O)CNC(=O)OCC1CC1, 50.8, 51.7
NC(=O)CNC(=O)OCC1CC1: NC(O)=CN=C(O)OCC1CC1, 156.4, 155.7
NC(=O)CNC(=O)OCC1CC1: NC(=O)CN=C(O)OCC1CC1, 75.2, 76.8